Distorted molecules: calculated positions (Å) and forces (kJ/mol/Å, ±0.9); atoms in the order of the SMILES, hydrogens last

**CSC(=O)Cc1ccc(N)cc1**

Energy above the relaxed shape: 144.9 kJ/mol

{"atoms": ["C", "S", "C", "O", "C", "C", "C", "C", "C", "N", "C", "C", "H", "H", "H", "H", "H", "H", "H", "H", "H", "H", "H"],
 "positions": [[2.583, -0.989, -2.877], [1.476, -0.655, -1.467], [0.473, 0.629, -2.278], [0.755, 0.983, -3.391], [-0.647, 1.262, -1.427], [-0.664, 0.725, -0.11], [-1.571, -0.387, 0.163], [-1.694, -0.952, 1.432], [-1.013, -0.318, 2.535], [-1.059, -0.855, 3.816], [-0.15, 0.838, 2.284], [-0.029, 1.294, 0.999], [2.018, -1.289, -3.715], [3.263, -1.899, -2.494], [3.137, -0.194, -3.184], [-0.366, 2.308, -1.485], [-1.488, 1.092, -2.043], [-2.066, -0.923, -0.595], [-2.248, -1.788, 1.663], [-1.326, -1.802, 3.865], [-0.411, -0.627, 4.402], [0.337, 1.274, 3.029], [0.54, 2.159, 0.848]],
 "forces": [[9.3, -375.9, 245.5], [-11.7, 39.8, -51.6], [90.1, -34.8, 21.1], [-30.8, 13.2, -23.2], [246.6, 39.0, -215.3], [-282.3, -225.8, 310.1], [189.8, 83.8, 114.5], [225.5, 330.4, 102.7], [137.7, 69.6, -111.7], [-457.5, -86.5, -425.5], [-364.0, -394.1, -233.0], [-70.0, -45.3, -82.5], [-74.0, -61.5, -77.5], [-138.8, 205.6, -95.1], [164.7, 227.0, -30.3], [-27.6, 31.6, 15.6], [-124.3, -3.1, -21.7], [-50.7, -13.4, -119.0], [-127.9, -167.9, 6.9], [-30.6, -78.7, 8.6], [450.0, 170.0, 391.2], [186.8, 168.7, 300.7], [89.8, 108.1, -30.3]]}

**CC#C/C=C/C=C/C=C\OC**

Energy above the relaxed shape: 670.2 kJ/mol

{"atoms": ["C", "C", "C", "C", "C", "C", "C", "C", "C", "O", "C", "H", "H", "H", "H", "H", "H", "H", "H", "H", "H", "H", "H"],
 "positions": [[2.145, 5.57, 1.614], [1.649, 4.128, 1.641], [1.32, 2.958, 1.886], [0.873, 1.727, 1.798], [0.383, 0.937, 0.879], [-0.163, -0.537, 0.863], [-0.499, -1.301, 0.031], [-0.946, -2.464, -0.001], [-1.209, -3.392, -1.175], [-1.146, -2.872, -2.316], [-1.682, -3.741, -3.385], [1.467, 6.251, 1.996], [3.019, 5.603, 2.197], [2.148, 5.898, 0.543], [0.719, 1.197, 2.803], [0.558, 1.254, -0.128], [-0.184, -0.802, 2.036], [-0.473, -0.935, -1.148], [-0.994, -2.981, 0.856], [-1.544, -4.381, -0.832], [-1.502, -3.372, -4.146], [-1.27, -4.742, -3.103], [-2.866, -3.853, -3.148]],
 "forces": [[-107.4, -253.5, -228.0], [-7.9, -3.5, 96.5], [205.3, 629.5, -169.3], [-222.8, -568.6, 472.9], [-67.2, -301.0, -438.3], [504.4, 1120.1, 1476.9], [-44.9, 229.5, -1436.0], [-385.8, -1203.0, -466.4], [68.0, 311.9, 854.4], [-43.2, 5.9, -503.0], [-510.2, -660.8, 1530.6], [-160.5, 91.0, 128.5], [139.2, 35.7, 5.1], [100.5, -40.4, 81.4], [41.7, 84.1, -69.5], [-29.6, 43.6, -83.9], [-18.8, -12.9, -233.1], [26.9, -6.6, 251.9], [-40.1, -196.3, 308.0], [6.3, 14.9, -112.1], [306.4, 570.1, -1258.9], [-15.0, 67.2, -117.7], [254.8, 43.4, -90.2]]}